Computed conformers of C=C(C)[C@H]1CC[C@@H](c2ccncc2)C1=O (gas phase, atoms numbered as in the SMILES, hydrogens last, from a machine-learned potential, ±0.1 kcal/mol)

| conformer | shape | relative energy (kcal/mol) |
| --- | --- | --- |
| 1 | C1-C2-C4-C5 -9°; C6-C7-C8-C9 -116° | 0.00 |
| 2 | C1-C2-C4-C5 115°; C6-C7-C8-C9 2° | 0.40 |
| 3 | C1-C2-C4-C5 -10°; C6-C7-C8-C9 -2° | 0.64 |
| 4 | C1-C2-C4-C5 -15°; C6-C7-C8-C9 -77° | 1.06 |
| 5 | C1-C2-C4-C5 -104°; C6-C7-C8-C9 -2° | 1.09 |